Effects of one substituent (computed, isolated molecules, 298.15 K, ±0.02 eV):

Bond dissociation enthalpy

substituent: molecule, product, bond dissociation enthalpy (eV)
- hydroxymethyl: NC(=O)CC#CCCO, NC(=O)CC#C[CH]CO + [H], 3.875
- dimethylamino: CN(C)CC#CCC(N)=O, CN(C)[CH]C#CCC(N)=O + [H], 3.510
- tert-butyl: CC(C)(C)CC#CCC(N)=O, CC(C)(C)[CH]C#CCC(N)=O + [H], 3.903
- methylsulfonyl: CS(=O)(=O)CC#CCC(N)=O, CS(=O)(=O)[CH]C#CCC(N)=O + [H], 3.908
- carbamoyl: NC(=O)CC#CCC(N)=O, NC(=O)[CH]C#CCC(N)=O + [H], 3.683
- cyclopropyl: NC(=O)CC#CCC1CC1, NC(=O)CC#C[CH]C1CC1 + [H], 3.753
- acetamido: CC(=O)NCC#CCC(N)=O, CC(=O)N[CH]C#CCC(N)=O + [H], 3.645
- methoxy: COCC#CCC(N)=O, CO[CH]C#CCC(N)=O + [H], 3.699

Deprotonation enthalpy

substituent: molecule, product, deprotonation enthalpy (eV)
- methylsulfonyl: CS(=O)(=O)CN=[N+]=[N-], CS(=O)(=O)[CH-]N=[N+]=[N-], 15.472
- nitro: [N-]=[N+]=NC[N+](=O)[O-], [N-]=[N+]=N[CH-][N+](=O)[O-], 14.904
- methoxycarbonyl: COC(=O)CN=[N+]=[N-], COC(=O)[CH-]N=[N+]=[N-], 15.539
- methylsulfinyl: CS(=O)CN=[N+]=[N-], CS(=O)[CH-]N=[N+]=[N-], 15.795
- carbamoyl: [N-]=[N+]=NCC(N)=O, [N-]=[N+]=N[CH-]C(N)=O, 15.654
- acetyl: CC(=O)CN=[N+]=[N-], CC(=O)[CH-]N=[N+]=[N-], 15.278
- carboxy: [N-]=[N+]=NCC(=O)O, [N-]=[N+]=N[CH-]C(=O)O, 15.399
- formyl: [N-]=[N+]=NCC=O, [N-]=[N+]=N[CH-]C=O, 15.154

Loss of hydrogen from the alcohol

substituent: molecule, product, reaction enthalpy (eV)
- bromo: O=C(OCBr)C(O)C(F)(F)F, O=C(OCBr)C(=O)C(F)(F)F + [H][H], 1.347
- methoxy: COCOC(=O)C(O)C(F)(F)F, COCOC(=O)C(=O)C(F)(F)F + [H][H], 1.368
- methoxycarbonyl: COC(=O)COC(=O)C(O)C(F)(F)F, COC(=O)COC(=O)C(=O)C(F)(F)F + [H][H], 1.345
- cyano: N#CCOC(=O)C(O)C(F)(F)F, N#CCOC(=O)C(=O)C(F)(F)F + [H][H], 1.354
- phenyl: O=C(OCc1ccccc1)C(O)C(F)(F)F, O=C(OCc1ccccc1)C(=O)C(F)(F)F + [H][H], 1.364
- acetamido: CC(=O)NCOC(=O)C(O)C(F)(F)F, CC(=O)NCOC(=O)C(=O)C(F)(F)F + [H][H], 1.372
- ethynyl: C#CCOC(=O)C(O)C(F)(F)F, C#CCOC(=O)C(=O)C(F)(F)F + [H][H], 1.342
- nitro: O=C(OC[N+](=O)[O-])C(O)C(F)(F)F, O=C(OC[N+](=O)[O-])C(=O)C(F)(F)F + [H][H], 1.357